## Conformers, computed (gas phase, atoms numbered as in the SMILES, hydrogens last, machine-learned potential, ±0.4 kJ/mol)

### C=C(/C=C/[C@@H]1CO1)CO

{"conformer": "1", "shape": "C1-C2-C3-C4 179°; C3-C4-C5-C6 -152°; C1-C2-C8-O9 5°; C2-C8-O9-H19 65°", "delta_e_kj_per_mol": 0.00}
{"conformer": "2", "shape": "C1-C2-C3-C4 178°; C3-C4-C5-C6 70°; C1-C2-C8-O9 -116°; C2-C8-O9-H19 53°", "delta_e_kj_per_mol": 0.73}
{"conformer": "3", "shape": "C1-C2-C3-C4 -178°; C3-C4-C5-C6 69°; C1-C2-C8-O9 -5°; C2-C8-O9-H19 -64°", "delta_e_kj_per_mol": 2.55}
{"conformer": "4", "shape": "C1-C2-C3-C4 178°; C3-C4-C5-C6 -36°; C1-C2-C8-O9 -116°; C2-C8-O9-H19 55°", "delta_e_kj_per_mol": 8.59}
{"conformer": "5", "shape": "C1-C2-C3-C4 36°; C3-C4-C5-C6 68°; C1-C2-C8-O9 2°; C2-C8-O9-H19 -177°", "delta_e_kj_per_mol": 13.64}

### C=C(/C=C\[C@@H]1CO1)CO

{"conformer": "1", "shape": "C1-C2-C3-C4 -179°; C3-C4-C5-C6 -131°; C1-C2-C8-O9 109°; C2-C8-O9-H19 -52°", "delta_e_kj_per_mol": 0.00}
{"conformer": "2", "shape": "C1-C2-C3-C4 41°; C3-C4-C5-C6 -138°; C1-C2-C8-O9 114°; C2-C8-O9-H19 -59°", "delta_e_kj_per_mol": 1.15}
{"conformer": "3", "shape": "C1-C2-C3-C4 -44°; C3-C4-C5-C6 -170°; C1-C2-C8-O9 -115°; C2-C8-O9-H19 60°", "delta_e_kj_per_mol": 3.67}
{"conformer": "4", "shape": "C1-C2-C3-C4 161°; C3-C4-C5-C6 148°; C1-C2-C8-O9 112°; C2-C8-O9-H19 86°; hydrogen bond O9-H···O7 1.95 Å", "delta_e_kj_per_mol": 4.34}
{"conformer": "5", "shape": "C1-C2-C3-C4 -86°; C3-C4-C5-C6 49°; C1-C2-C8-O9 130°; C2-C8-O9-H19 -40°; hydrogen bond O9-H···O7 1.95 Å", "delta_e_kj_per_mol": 6.48}